# Computed bond dissociation enthalpies of O=[N+]([O-])C1SC1C=NO (isolated molecules, 298.15 K, from a machine-learned potential, ±0.02 eV)

| bond | radicals formed | bond dissociation enthalpy (eV) |
| --- | --- | --- |
| C-C | O=[N+]([O-])C1[CH]S1 + [CH]=NO | 4.231 |
| N-O | [N]=CC1SC1[N+](=O)[O-] + hydroxyl radical, [OH] | 2.763 |
| C-H | O=[N+]([O-])[C]1SC1C=NO + hydrogen atom, [H] | 4.375 |
| C-H | O=[N+]([O-])C1S[C]1C=NO + hydrogen atom, [H] | 3.949 |
| C-H | O=[N+]([O-])C1SC1[C]=NO + hydrogen atom, [H] | 4.622 |
| O-H | [O]N=CC1SC1[N+](=O)[O-] + hydrogen atom, [H] | 3.722 |
| C-N | O=[N+][O-] + ON=CC1[CH]S1 | 2.502 |